Calculated vibrations (gas phase, harmonic)

**CO[C@@]1(C#N)NCC[C@H](C=O)[C@H]1C=O, C9H12N2O3**

Vibrational wavenumbers, cm⁻¹: 48, 70, 91, 104, 116, 127, 150, 176, 197, 206, 248, 286, 309, 344, 379, 393, 452, 494, 548, 576, 610, 658, 674, 759, 809, 854, 889, 902, 953, 972, 1000, 1034, 1061, 1088, 1112, 1143, 1160, 1165, 1189, 1198, 1218, 1239, 1278, 1300, 1311, 1335, 1378, 1392, 1399, 1413, 1427, 1472, 1487, 1496, 1497, 1503, 1520, 1772, 1780, 2285, 2957, 2967, 3030, 3038, 3040, 3055, 3073, 3088, 3114, 3120, 3166, 3540
Zero-point energy: 546 kJ/mol
Entropy at 298.15 K (vibrations below 60 cm^-1 counted as 60): 492.5 J/(mol K)
Rotational constants (GHz): 1.000, 0.601, 0.501

**CC(=O)Nc1cccc(CCCc2cnnnc2)c1, C14H16N4O**

Vibrational wavenumbers, cm⁻¹: 37, 56, 61, 68, 80, 92, 105, 118, 157, 203, 239, 252, 264, 309, 334, 347, 376, 389, 416, 460, 481, 533, 541, 558, 578, 596, 627, 673, 682, 709, 752, 783, 790, 811, 858, 874, 900, 909, 935, 953, 959, 970, 982, 985, 993, 1014, 1031, 1046, 1058, 1064, 1080, 1094, 1118, 1167, 1188, 1190, 1206, 1237, 1260, 1266, 1277, 1283, 1321, 1355, 1366, 1383, 1386, 1394, 1400, 1413, 1466, 1481, 1485, 1491, 1498, 1498, 1517, 1570, 1572, 1616, 1643, 1657, 1760, 3031, 3033, 3043, 3049, 3076, 3078, 3091, 3126, 3168, 3172, 3177, 3181, 3182, 3201, 3240, 3625
Zero-point energy: 748 kJ/mol
Entropy at 298.15 K (vibrations below 60 cm^-1 counted as 60): 553.9 J/(mol K)
Rotational constants (GHz): 0.536, 0.374, 0.345

**Nc1cccc([N+](=O)[O-])n1, C5H5N3O2**

Vibrational wavenumbers, cm⁻¹: 26, 160, 210, 216, 377, 386, 414, 438, 498, 524, 579, 584, 685, 736, 763, 826, 832, 899, 952, 1004, 1005, 1073, 1115, 1170, 1207, 1339, 1359, 1386, 1471, 1517, 1610, 1615, 1646, 1678, 3196, 3212, 3260, 3592, 3713
Zero-point energy: 283 kJ/mol
Entropy at 298.15 K (vibrations below 60 cm^-1 counted as 60): 373.0 J/(mol K)
Rotational constants (GHz): 2.717, 1.058, 0.762

**C[Si](C)(C)[C@@H]1C(=O)N[C@H]1c1ccccc1, C12H17NOSi**

Vibrational wavenumbers, cm⁻¹: 24, 37, 39, 73, 83, 120, 146, 162, 166, 172, 176, 205, 223, 234, 274, 296, 350, 400, 412, 483, 550, 585, 625, 626, 651, 681, 694, 707, 710, 718, 760, 763, 772, 818, 845, 861, 870, 873, 892, 921, 948, 990, 995, 1008, 1018, 1043, 1052, 1101, 1132, 1153, 1174, 1195, 1198, 1238, 1263, 1289, 1290, 1297, 1316, 1349, 1379, 1398, 1457, 1459, 1461, 1469, 1471, 1478, 1491, 1533, 1635, 1654, 1835, 3025, 3025, 3029, 3037, 3081, 3105, 3107, 3111, 3113, 3113, 3119, 3166, 3179, 3188, 3197, 3208, 3606
Zero-point energy: 689 kJ/mol
Entropy at 298.15 K (vibrations below 60 cm^-1 counted as 60): 548.2 J/(mol K)
Rotational constants (GHz): 0.920, 0.335, 0.283

**CP(C)[C@@H]1C[N@]1CC(=O)O, C6H12NO2P**

Vibrational wavenumbers, cm⁻¹: 41, 45, 69, 122, 181, 195, 210, 219, 240, 284, 325, 404, 428, 499, 576, 647, 670, 698, 732, 766, 808, 832, 882, 887, 913, 930, 970, 986, 1043, 1050, 1114, 1127, 1173, 1234, 1258, 1301, 1321, 1334, 1340, 1355, 1415, 1465, 1469, 1477, 1480, 1482, 1508, 1848, 3026, 3028, 3048, 3098, 3104, 3114, 3116, 3116, 3127, 3130, 3215, 3599
Zero-point energy: 473 kJ/mol
Entropy at 298.15 K (vibrations below 60 cm^-1 counted as 60): 447.5 J/(mol K)
Rotational constants (GHz): 1.799, 0.770, 0.634

**C=C[C@@H](S/C=C\Cl)c1ccc(Cl)cc1, C11H10Cl2S**

Vibrational wavenumbers, cm⁻¹: 21, 35, 44, 57, 85, 105, 144, 176, 189, 246, 295, 346, 361, 394, 414, 424, 466, 526, 574, 624, 640, 667, 714, 728, 738, 791, 834, 840, 861, 870, 894, 940, 958, 972, 983, 1013, 1035, 1118, 1121, 1148, 1184, 1198, 1199, 1241, 1282, 1316, 1320, 1324, 1349, 1437, 1461, 1530, 1619, 1622, 1646, 1682, 3070, 3142, 3166, 3182, 3182, 3185, 3213, 3214, 3235, 3239
Zero-point energy: 464 kJ/mol
Entropy at 298.15 K (vibrations below 60 cm^-1 counted as 60): 512.8 J/(mol K)
Rotational constants (GHz): 0.966, 0.190, 0.169